## Enthalpies of isomers (computed, isolated molecules, 298.15 K)

### C10H8N8O2 (±0.3 kcal/mol)

| isomer | enthalpy above the lowest of these (kcal/mol) |
| --- | --- |
| Cc1c(NC(=O)c2nnn[nH]2)ccnc1/C(C#N)=N\O | 0.5 |
| Cc1c(NC(=O)c2nnn[nH]2)ccnc1/C(C#N)=N/O | 0.0 |

### C14H12O2 (±0.7 kcal/mol)

| isomer | enthalpy above the lowest of these (kcal/mol) |
| --- | --- |
| O=Cc1cccc(OCc2ccccc2)c1 | 19.5 |
| C(=C\c1ccco1)/c1cccc([C@H]2CO2)c1 | 56.3 |
| O=C(OCc1ccccc1)c1ccccc1 | 0.0 |

### C8H11F3O (±0.5 kcal/mol)

| isomer | enthalpy above the lowest of these (kcal/mol) |
| --- | --- |
| CC(C)[C@H](C=O)/C=C/C(F)(F)F | 7.7 |
| CC(C)/C=C/C(=O)CC(F)(F)F | 0.0 |
| FC(F)(F)O/C=C\CC1CCC1 | 23.5 |

### C5H7F3O (±0.19 kcal/mol)

| isomer | enthalpy above the lowest of these (kcal/mol) |
| --- | --- |
| C/C(=C\C(F)(F)F)CO | 0.0 |
| C/C(=C/C(F)(F)F)CO | 0.6 |

### C13H15NO2 (±0.7 kcal/mol)

| isomer | enthalpy above the lowest of these (kcal/mol) |
| --- | --- |
| C=C[C@H]1CC[C@@H](c2ccc([N+](=O)[O-])cc2)C1 | 48.4 |
| COc1ccc(/C=C/[C@H]2C[C@@H]2C(N)=O)cc1 | 0.0 |
| CC[C@H]1C[C@@H]1/C=C/c1ccc([N+](=O)[O-])cc1 | 63.2 |
| C=CC[C@H]1CC[C@@H]1c1ccc([N+](=O)[O-])cc1 | 65.3 |
| CC(=O)N/C=C\[C@H]1C[C@@H]1Oc1ccccc1 | 3.9 |

### C10H16O (±0.2 kcal/mol)

| isomer | enthalpy above the lowest of these (kcal/mol) |
| --- | --- |
| C#CC[C@@H]1CC[C@H](OC)CC1 | 0.0 |
| C#CC[C@@H]1CC[C@@H](OC)CC1 | 0.0 |

### C17H26N6 (±1 kcal/mol)

| isomer | enthalpy above the lowest of these (kcal/mol) |
| --- | --- |
| CN(C)[C@]1(C)Cc2cccc(CCCc3nnc(NN)[nH]3)c2C1 | 0.0 |
| C1CCc2c(nnnc2/N=N/[C@H]2CNCCC[C@@H]3CCC[C@H]32)C1 | 44.0 |

### C8H11NO3 (±0.2 kcal/mol)

| isomer | enthalpy above the lowest of these (kcal/mol) |
| --- | --- |
| C=C[C@H]1C[C@H](NC(C)=O)C(=O)O1 | 0.3 |
| C=C[C@H]1C[C@@H](NC(C)=O)C(=O)O1 | 0.0 |